Computed isomers (isolated molecules, 298.15 K)

**C6H7N3O2 (±0.2 kcal/mol)**

| isomer | enthalpy above the lowest of these (kcal/mol) |
| --- | --- |
| C=C[C@H](C#N)N/C=C/[N+](=O)[O-] | 3.0 |
| C=C[C@H](C#N)N/C=C\[N+](=O)[O-] | 0.0 |

**C11H17F3N2O (±0.3 kcal/mol)**

| isomer | enthalpy above the lowest of these (kcal/mol) |
| --- | --- |
| CN(CC#N)[C@]1(OC(F)(F)F)C[C@@H]1C(C)(C)C | 0.8 |
| CN(CC#N)[C@]1(OC(F)(F)F)C[C@H]1C(C)(C)C | 0.0 |

**C13H10F3N3O3S (±1 kcal/mol)**

| isomer | enthalpy above the lowest of these (kcal/mol) |
| --- | --- |
| C=Cc1cc(C(=O)CC(F)(F)F)c2nnc(S(C)(=O)=O)nc2c1 | 19.3 |
| OC[C@H](NC(F)(F)F)c1coc(Oc2ccc3nsnc3c2)c1 | 0.0 |

**C14H16S (±0.2 kcal/mol)**

| isomer | enthalpy above the lowest of these (kcal/mol) |
| --- | --- |
| CS/C=C/C=C\C=C/c1ccc(C)cc1 | 3.1 |
| CS/C=C/C=C\C=C\c1ccc(C)cc1 | 1.3 |
| CS/C=C/C=C/C=C\c1ccc(C)cc1 | 1.0 |
| CS/C=C/C=C/C=C/c1ccc(C)cc1 | 0.0 |

**C10H14BrFN6O2 (±0.3 kcal/mol)**

| isomer | enthalpy above the lowest of these (kcal/mol) |
| --- | --- |
| CC(=O)[C@H]1C[C@H](N/C(=N/O)n2cc(F)nn2)N[C@H](Br)C1 | 6.2 |
| CC(=O)[C@H]1C[C@H](N/C(=N\O)n2cc(F)nn2)N[C@H](Br)C1 | 3.9 |
| CC(=O)[C@H]1C[C@H](N/C(=N/O)n2cc(F)nn2)N[C@@H](Br)C1 | 2.5 |
| CC(=O)[C@H]1C[C@@H](N/C(=N/O)n2cc(F)nn2)N[C@H](Br)C1 | 0.0 |

**C7H14OSSi (±0.2 kcal/mol)**

| isomer | enthalpy above the lowest of these (kcal/mol) |
| --- | --- |
| C[Si](C)(C)/C=C\C(=O)CS | 0.7 |
| C[Si](C)(C)/C=C/C(=O)CS | 0.0 |